# Bond strengths (computed, gas phase, 298.15 K, ±0.02 eV)

## Sc1cnc(Br)cn1

bond	radicals formed	bond dissociation enthalpy (eV)
C-Br	Sc1cn[c]cn1 + bromine atom ([Br])	3.368
S-H	[S]c1cnc(Br)cn1 + hydrogen atom ([H])	3.697
C-S	sulfanyl radical ([SH]) + Brc1cn[c]cn1	3.700
C-H	Sc1[c]nc(Br)cn1 + hydrogen atom ([H])	4.693
C-H	Sc1cnc(Br)[c]n1 + hydrogen atom ([H])	4.737

## Sc1cnccn1

bond	radicals formed	bond dissociation enthalpy (eV)
C-S	sulfanyl radical ([SH]) + [c]1cnccn1	3.667
S-H	[S]c1cnccn1 + hydrogen atom ([H])	3.724
C-H	Sc1[c]nccn1 + hydrogen atom ([H])	4.649
C-H	Sc1cnc[c]n1 + hydrogen atom ([H])	4.685
C-H	Sc1cn[c]cn1 + hydrogen atom ([H])	4.718